Calculated geometry of CC(=O)C[C@H]1O[C@H]1c1ccc(Cl)cc1, C11H11ClO2 (isolated molecules, Å, at the energy minimum)

25
CC(=O)C[C@H]1O[C@H]1c1ccc(Cl)cc1 C11H11ClO2
C -0.5862 -2.2928 1.8213
C -0.3905 -2.1541 0.3362
O 0.5651 -2.6296 -0.2372
C -1.4463 -1.3621 -0.4090
C -1.0096 -1.0315 -1.8046
O -1.5041 0.1945 -2.3578
C -0.1114 0.0996 -2.0524
C 0.3986 0.9372 -0.9339
C 1.6573 0.6660 -0.3971
C 2.1486 1.4133 0.6649
C 1.3708 2.4405 1.1853
Cl 1.9760 3.3742 2.5130
C 0.1190 2.7300 0.6617
C -0.3637 1.9719 -0.4000
H -0.3767 -1.3290 2.2888
H 0.0926 -3.0408 2.2183
H -1.6183 -2.5505 2.0563
H -1.6642 -0.4475 0.1441
H -2.3696 -1.9472 -0.4168
H -0.9794 -1.8541 -2.5079
H 0.5298 0.0419 -2.9253
H 2.2478 -0.1468 -0.7988
H 3.1185 1.2036 1.0906
H -0.4656 3.5361 1.0793
H -1.3385 2.1772 -0.8189

Rotational constants (GHz): 0.995, 0.370, 0.313